Electron affinities of radicals, calculated (isolated molecules, 298.15 K, ±0.6 kcal/mol)

radical	anion	electron affinity (kcal/mol)
COC1CC2C[N]CN(C(C)=O)C2CS1	COC1CC2C[N-]CN(C(C)=O)C2CS1	35.3
[CH2]C(=O)N1CNCC2CC(OC)SCC21	[CH2-]C(=O)N1CNCC2CC(OC)SCC21	42.6
COC1CC2CSCN(C[O])C21SCn1cccn1	COC1CC2CSCN(C[O-])C21SCn1cccn1	68.1
COC1CC2N([Si](C)(C)C)CCC2([N]N)C1	COC1CC2N([Si](C)(C)C)CCC2([N-]N)C1	12.2
COC1CC2N([Si](C)(C)C)CCC2(N[NH])C1	COC1CC2N([Si](C)(C)C)CCC2(N[NH-])C1	10.0
COC1CCC(C[NH])COC(OC(F)(F)F)C1	COC1CCC(C[NH-])COC(OC(F)(F)F)C1	28.2